## Calculated reaction energies (isolated molecules, 298.15 K, machine-learned potential, ±3 kJ/mol)

reaction,type,heat of reaction (kJ/mol)
CC(=O)NC(O)C(O)Cc1ccco1 + C -> CC(=O)NC(C)O + OCCc1ccco1,exchange of groups with methane,31.4
CC(=O)NC(O)C(O)Cc1ccco1 + O[N+](=O)[O-] -> CC(=O)NC(O)C(O)Cc1ccc([N+](=O)[O-])o1 + O,nitration of the aromatic ring with nitric acid,-107.8
CC(=O)NN1CCCO1 + ClCl -> CC(=O)NN1CCC(Cl)O1 + Cl,chlorination of a saturated carbon,-141.2
CC(=O)NN1CCCO1 + O -> CC(=O)O + NN1CCCO1,hydrolysis of the C(=O)-N bond,6.3
CC(C)CC=CCC=[N+]=[N-] + O -> CC(C)CC=CCCO + N#N,exchange of diazo nitrogen for water,-245.8
CC(C)CC=CCC=[N+]=[N-] + BrBr -> CC(C)CC(Br)C(Br)CC=[N+]=[N-],addition of bromine to the C=C bond,-126.9
CCc1ccc(S(C)(=O)=O)nc1 + ClCl -> CCc1cnc(S(C)(=O)=O)c(Cl)c1 + Cl,chlorination of the aromatic ring,-101.3
CCc1ccc(S(C)(=O)=O)nc1 + C -> CC + Cc1ccc(S(C)(=O)=O)nc1,exchange of groups with methane,11.3
OC(O)([SiH3])CS + C -> CCS + OC(O)[SiH3],exchange of groups with methane,45.1
OC(O)([SiH3])CS + C -> CC(O)(O)[SiH3] + CS,exchange of groups with methane,24.5
Brc1nnns1 + Cl -> Clc1nnns1 + Br,exchange of bromine for chlorine,6.4